## Calculated effects of one substituent (gas phase, 298.15 K, from a machine-learned potential, ±2 kJ/mol)

### Bond dissociation enthalpy

substituent: molecule | product | bond dissociation enthalpy (kJ/mol)
trifluoromethyl: COC(=O)c1ccc(C(F)(F)F)cc1 | COC(=O)c1c[c]c(C(F)(F)F)cc1 + [H] | 478.7
carbamoyl: COC(=O)c1ccc(C(N)=O)cc1 | COC(=O)c1c[c]c(C(N)=O)cc1 + [H] | 465.2
aminomethyl: COC(=O)c1ccc(CN)cc1 | COC(=O)c1c[c]c(CN)cc1 + [H] | 472.2
benzyl: COC(=O)c1ccc(Cc2ccccc2)cc1 | COC(=O)c1c[c]c(Cc2ccccc2)cc1 + [H] | 472.4
acetyl: COC(=O)c1ccc(C(C)=O)cc1 | COC(=O)c1c[c]c(C(C)=O)cc1 + [H] | 469.1
cyclopropyl: COC(=O)c1ccc(C2CC2)cc1 | COC(=O)c1c[c]c(C2CC2)cc1 + [H] | 469.8
dimethylamino: COC(=O)c1ccc(N(C)C)cc1 | COC(=O)c1c[c]c(N(C)C)cc1 + [H] | 466.4
methylsulfonyl: COC(=O)c1ccc(S(C)(=O)=O)cc1 | COC(=O)c1c[c]c(S(C)(=O)=O)cc1 + [H] | 479.6
cyano: COC(=O)c1ccc(C#N)cc1 | COC(=O)c1c[c]c(C#N)cc1 + [H] | 480.2
dimethylphosphoryl: COC(=O)c1ccc(P(C)(C)=O)cc1 | COC(=O)c1c[c]c(P(C)(C)=O)cc1 + [H] | 481.5
methyl: COC(=O)c1ccc(C)cc1 | COC(=O)c1c[c]c(C)cc1 + [H] | 471.9
peroxycarboxy: COC(=O)c1ccc(C(=O)OO)cc1 | COC(=O)c1c[c]c(C(=O)OO)cc1 + [H] | 477.8
tert-butyl: COC(=O)c1ccc(C(C)(C)C)cc1 | COC(=O)c1c[c]c(C(C)(C)C)cc1 + [H] | 466.8
H: COC(=O)c1ccccc1 | COC(=O)c1c[c]ccc1 + [H] | 472.5
ethynyl: C#Cc1ccc(C(=O)OC)cc1 | C#Cc1[c]cc(C(=O)OC)cc1 + [H] | 477.9
methylthio: COC(=O)c1ccc(SC)cc1 | COC(=O)c1c[c]c(SC)cc1 + [H] | 470.4
vinyl: C=Cc1ccc(C(=O)OC)cc1 | C=Cc1[c]cc(C(=O)OC)cc1 + [H] | 470.1
amino: COC(=O)c1ccc(N)cc1 | COC(=O)c1c[c]c(N)cc1 + [H] | 474.8
2-oxopropyl: COC(=O)c1ccc(CC(C)=O)cc1 | COC(=O)c1c[c]c(CC(C)=O)cc1 + [H] | 475.3
phenyl: COC(=O)c1ccc(-c2ccccc2)cc1 | COC(=O)c1c[c]c(-c2ccccc2)cc1 + [H] | 472.0

### Deprotonation enthalpy

substituent: molecule | product | deprotonation enthalpy (kJ/mol)
silyl: Cc1ccc(CC(=O)C[SiH3])cc1 | Cc1ccc(CC(=O)[CH-][SiH3])cc1 | 1468.1
H: CC(=O)Cc1ccc(C)cc1 | [CH2-]C(=O)Cc1ccc(C)cc1 | 1523.0
difluoromethyl: Cc1ccc(CC(=O)CC(F)F)cc1 | Cc1ccc(CC(=O)[CH-]C(F)F)cc1 | 1451.8
carbamoyl: Cc1ccc(CC(=O)CC(N)=O)cc1 | Cc1ccc(CC(=O)[CH-]C(N)=O)cc1 | 1413.3
cyano: Cc1ccc(CC(=O)CC#N)cc1 | Cc1ccc(CC(=O)[CH-]C#N)cc1 | 1400.0
cyclobutyl: Cc1ccc(CC(=O)CC2CCC2)cc1 | Cc1ccc(CC(=O)[CH-]C2CCC2)cc1 | 1506.6